Computed conformers (isolated molecules, atoms numbered as in the SMILES, hydrogens last, machine-learned potential, ±0.4 kJ/mol)

O=[N+]([O-])c1ccccc1Cc1nnccc1CCO

conformer	shape	energy above the lowest (kJ/mol)
1	O1-N2-C4-C5 -47°; C8-C9-C10-C11 -48°; C9-C10-C11-N12 88°; C15-C16-C17-C18 -94°; C16-C17-C18-O19 -176°; hydrogen bond O19-H···O3 2.23 Å	0.00
2	O1-N2-C4-C5 -27°; C8-C9-C10-C11 -100°; C9-C10-C11-N12 16°; C15-C16-C17-C18 -85°; C16-C17-C18-O19 -73°; hydrogen bond O19-H···O3 2.01 Å	0.90
3	O1-N2-C4-C5 -132°; C8-C9-C10-C11 44°; C9-C10-C11-N12 -103°; C15-C16-C17-C18 -84°; C16-C17-C18-O19 -64°; hydrogen bond O19-H···O1 2.15 Å	1.55
4	O1-N2-C4-C5 -44°; C8-C9-C10-C11 55°; C9-C10-C11-N12 -100°; C15-C16-C17-C18 83°; C16-C17-C18-O19 -63°	3.54
5	O1-N2-C4-C5 28°; C8-C9-C10-C11 -118°; C9-C10-C11-N12 40°; C15-C16-C17-C18 -3°; C16-C17-C18-O19 -61°	7.63

O=[N+]([O-])c1ccccc1S[C@H]1CCCC[C@H]1/N=N/c1ccccc1

conformer	shape	energy above the lowest (kJ/mol)
1	O1-N2-C4-C5 -148°; C8-C9-S10-C11 -37°; C9-S10-C11-C12 -180°; C15-C16-N17-N18 -126°; N17-N18-C19-C20 -7°; S10 on C11 equatorial; N17 on C16 axial	0.00
2	O1-N2-C4-C5 32°; C8-C9-S10-C11 -40°; C9-S10-C11-C12 -175°; C15-C16-N17-N18 -113°; N17-N18-C19-C20 -159°; S10 on C11 equatorial; N17 on C16 axial	0.74
3	O1-N2-C4-C5 47°; C8-C9-S10-C11 -105°; C9-S10-C11-C12 -62°; C15-C16-N17-N18 -102°; N17-N18-C19-C20 170°; S10 on C11 equatorial; N17 on C16 axial	6.58
4	O1-N2-C4-C5 -132°; C8-C9-S10-C11 -110°; C9-S10-C11-C12 -85°; C15-C16-N17-N18 -96°; N17-N18-C19-C20 -7°; S10 on C11 equatorial; N17 on C16 axial	6.64
5	O1-N2-C4-C5 -133°; C8-C9-S10-C11 76°; C9-S10-C11-C12 -70°; C15-C16-N17-N18 -91°; N17-N18-C19-C20 159°; S10 on C11 equatorial; N17 on C16 axial	8.35